Conformers, calculated (isolated molecules, atoms numbered as in the SMILES, hydrogens last, from a machine-learned potential, ±0.004 eV):

Cl[C@H]1CCCSC[C@H](Cl)C1

conformer: shape, ΔE (eV)
- 1: differs in other angles, 0.000
- 2: differs in other angles, 0.034
- 3: differs in other angles, 0.064
- 4: differs in other angles, 0.156
- 5: differs in other angles, 0.220

Cl[C@H]1CCCSC[C@@H](Cl)C1

- 1: differs in other angles, 0.000
- 2: differs in other angles, 0.083
- 3: differs in other angles, 0.114
- 4: differs in other angles, 0.185
- 5: differs in other angles, 0.292

Cl[C@H]1CCCc2[nH]ncc21

- 1: differs in other angles, 0.000
- 2: differs in other angles, 0.036

Cl[C@H]1CCCc2sncc2N1

- 1: differs in other angles, 0.000
- 2: differs in other angles, 0.150
- 3: differs in other angles, 0.159